Conformers, calculated (isolated molecules, atoms numbered as in the SMILES, hydrogens last, ±0.1 kcal/mol)

C=C(C)CSCSC:

conformer: shape | ΔE (kcal/mol)
1: C1-C2-C4-S5 108°; C2-C4-S5-C6 -66°; C4-S5-C6-S7 -64°; S5-C6-S7-C8 -65° | 0.00
2: C1-C2-C4-S5 -108°; C2-C4-S5-C6 62°; C4-S5-C6-S7 69°; S5-C6-S7-C8 -165° | 1.81
3: C1-C2-C4-S5 -112°; C2-C4-S5-C6 68°; C4-S5-C6-S7 -159°; S5-C6-S7-C8 72° | 2.55
4: C1-C2-C4-S5 112°; C2-C4-S5-C6 172°; C4-S5-C6-S7 66°; S5-C6-S7-C8 66° | 2.68
5: C1-C2-C4-S5 112°; C2-C4-S5-C6 -66°; C4-S5-C6-S7 -172°; S5-C6-S7-C8 70° | 2.69

O=C(CO)SCC1CCC1:

1: O1-C2-C3-O4 2°; C2-C3-O4-H13 -2°; O1-C2-S5-C6 1°; C2-S5-C6-C7 81°; S5-C6-C7-C8 67°; hydrogen bond O4-H···O1 2.05 Å | 0.00
2: O1-C2-C3-O4 1°; C2-C3-O4-H13 -1°; O1-C2-S5-C6 -1°; C2-S5-C6-C7 -80°; S5-C6-C7-C8 -169°; hydrogen bond O4-H···O1 2.05 Å | 0.70
3: O1-C2-C3-O4 -3°; C2-C3-O4-H13 3°; O1-C2-S5-C6 -2°; C2-S5-C6-C7 179°; S5-C6-C7-C8 -68°; hydrogen bond O4-H···O1 2.05 Å | 0.89

O=CC/C=C\[N+](=O)[O-]:

1: O1-C2-C3-C4 0°; C2-C3-C4-C5 -179°; C4-C5-N6-O7 0° | 0.00
2: O1-C2-C3-C4 -4°; C2-C3-C4-C5 -79°; C4-C5-N6-O7 -173° | 1.43
3: O1-C2-C3-C4 120°; C2-C3-C4-C5 86°; C4-C5-N6-O7 161° | 1.52

CN(Cc1ccco1)C(=O)CC(=O)O:

1: C1-N2-C3-C4 72°; N2-C3-C4-C5 -112°; C1-N2-C9-O10 5°; N2-C9-C11-C12 -179°; C9-C11-C12-O13 178°; hydrogen bond O14-H···O10 1.64 Å | 0.00
2: C1-N2-C3-C4 78°; N2-C3-C4-C5 96°; C1-N2-C9-O10 -170°; N2-C9-C11-C12 177°; C9-C11-C12-O13 -179°; hydrogen bond O14-H···O10 1.64 Å | 0.03
3: C1-N2-C3-C4 79°; N2-C3-C4-C5 99°; C1-N2-C9-O10 -172°; N2-C9-C11-C12 -177°; C9-C11-C12-O13 176°; hydrogen bond O14-H···O10 1.65 Å | 0.03
4: C1-N2-C3-C4 -91°; N2-C3-C4-C5 -117°; C1-N2-C9-O10 -3°; N2-C9-C11-C12 -175°; C9-C11-C12-O13 176°; hydrogen bond O14-H···O10 1.64 Å | 0.40
5: C1-N2-C3-C4 88°; N2-C3-C4-C5 116°; C1-N2-C9-O10 4°; N2-C9-C11-C12 180°; C9-C11-C12-O13 -180°; hydrogen bond O14-H···O10 1.64 Å | 0.40

CC[C@@H]1CCC[C@H](C(=O)OC)N1:

1: C1-C2-C3-C4 -176°; C6-C7-C8-O9 16°; C7-C8-O10-C11 -179°; C2 on C3 equatorial; C8 on C7 equatorial | 0.00
2: C1-C2-C3-C4 -170°; C6-C7-C8-O9 -90°; C7-C8-O10-C11 -176°; C2 on C3 equatorial; C8 on C7 equatorial | 0.17
3: C1-C2-C3-C4 -62°; C6-C7-C8-O9 -90°; C7-C8-O10-C11 -176°; C2 on C3 equatorial; C8 on C7 equatorial | 0.50
4: C1-C2-C3-C4 -172°; C6-C7-C8-O9 90°; C7-C8-O10-C11 178°; C2 on C3 equatorial; C8 on C7 equatorial | 1.16

SCC[C@@H](Cl)c1ccccc1:

1: H12-S1-C2-C3 -79°; S1-C2-C3-C4 57°; C2-C3-C4-Cl5 56°; C3-C4-C6-C7 113° | 0.00
2: H12-S1-C2-C3 -62°; S1-C2-C3-C4 -61°; C2-C3-C4-Cl5 179°; C3-C4-C6-C7 112° | 0.03
3: H12-S1-C2-C3 81°; S1-C2-C3-C4 -62°; C2-C3-C4-Cl5 -179°; C3-C4-C6-C7 -55° | 0.49
4: H12-S1-C2-C3 61°; S1-C2-C3-C4 179°; C2-C3-C4-Cl5 177°; C3-C4-C6-C7 121° | 0.99
5: H12-S1-C2-C3 -64°; S1-C2-C3-C4 -177°; C2-C3-C4-Cl5 177°; C3-C4-C6-C7 -59° | 1.09